# Computed heats of reaction (gas phase, 298.15 K, machine-learned potential, ±0.7 kcal/mol)

{"reaction": "N#Cc1cc(=O)cco1 + chlorine (ClCl) → N#Cc1cc(=O)c(Cl)co1 + hydrogen chloride (Cl)", "reaction_enthalpy_kcal_per_mol": -25.1, "delta_g_kcal_per_mol": -24.6}
{"reaction": "N#Cc1cc(=O)cco1 + water (O) → NC(=O)c1cc(=O)cco1", "reaction_enthalpy_kcal_per_mol": -23.8, "delta_g_kcal_per_mol": -12.6}
{"reaction": "N#Cc1cc(=O)cco1 + nitric acid (O[N+](=O)[O-]) → N#Cc1cc(=O)cc([N+](=O)[O-])o1 + water (O)", "reaction_enthalpy_kcal_per_mol": -20.2, "delta_g_kcal_per_mol": -19.0}
{"reaction": "N#Cc1cc(=O)cco1 + chlorine (ClCl) → N#Cc1occc(=O)c1Cl + hydrogen chloride (Cl)", "reaction_enthalpy_kcal_per_mol": -24.8, "delta_g_kcal_per_mol": -24.3}
{"reaction": "N#Cc1cc(=O)cco1 + nitric acid (O[N+](=O)[O-]) → N#Cc1cc(=O)c([N+](=O)[O-])co1 + water (O)", "reaction_enthalpy_kcal_per_mol": -18.9, "delta_g_kcal_per_mol": -17.8}
{"reaction": "N#Cc1cc(=O)cco1 + methane (C) → hydrogen cyanide (C#N) + Cc1cc(=O)cco1", "reaction_enthalpy_kcal_per_mol": -1.5, "delta_g_kcal_per_mol": -1.9}
{"reaction": "N#CCC(N)CN + chlorine (ClCl) → N#CC(Cl)C(N)CN + hydrogen chloride (Cl)", "reaction_enthalpy_kcal_per_mol": -25.0, "delta_g_kcal_per_mol": -24.5}
{"reaction": "N#CCC(N)CN + chlorine (ClCl) → N#CCC(N)C(N)Cl + hydrogen chloride (Cl)", "reaction_enthalpy_kcal_per_mol": -36.1, "delta_g_kcal_per_mol": -35.2}
{"reaction": "N#CCC(N)CN + water (O) → NCC(N)CC(N)=O", "reaction_enthalpy_kcal_per_mol": -18.8, "delta_g_kcal_per_mol": -6.9}
{"reaction": "N#CCC(N)CN + methane (C) → hydrogen cyanide (C#N) + CCC(N)CN", "reaction_enthalpy_kcal_per_mol": 11.4, "delta_g_kcal_per_mol": 11.0}
{"reaction": "N#CCC(N)CN + methane (C) → CC(N)CC#N + methylamine (CN)", "reaction_enthalpy_kcal_per_mol": 5.4, "delta_g_kcal_per_mol": 3.3}
{"reaction": "COCC(O)(OC)c1ccc([N+](=O)[O-])cc1 + methane (C) → COCC(O)OC + Cc1ccc([N+](=O)[O-])cc1", "reaction_enthalpy_kcal_per_mol": 6.0, "delta_g_kcal_per_mol": 2.5}
{"reaction": "COCC(O)(OC)c1ccc([N+](=O)[O-])cc1 → COC=C(OC)c1ccc([N+](=O)[O-])cc1 + water (O)", "reaction_enthalpy_kcal_per_mol": 16.4, "delta_g_kcal_per_mol": 4.9}
{"reaction": "COCC(O)(OC)c1ccc([N+](=O)[O-])cc1 + chlorine (ClCl) → COC(O)(COCCl)c1ccc([N+](=O)[O-])cc1 + hydrogen chloride (Cl)", "reaction_enthalpy_kcal_per_mol": -29.7, "delta_g_kcal_per_mol": -28.6}
{"reaction": "COCC(O)(OC)c1ccc([N+](=O)[O-])cc1 + nitric acid (O[N+](=O)[O-]) → COCC(O)(OC)c1ccc([N+](=O)[O-])c([N+](=O)[O-])c1 + water (O)", "reaction_enthalpy_kcal_per_mol": -19.5, "delta_g_kcal_per_mol": -17.7}
{"reaction": "COCC(O)(OC)c1ccc([N+](=O)[O-])cc1 + chlorine (ClCl) → COCC(O)(OC)c1ccc([N+](=O)[O-])cc1Cl + hydrogen chloride (Cl)", "reaction_enthalpy_kcal_per_mol": -23.4, "delta_g_kcal_per_mol": -22.2}
{"reaction": "COCC(O)(OC)c1ccc([N+](=O)[O-])cc1 + methane (C) → dimethyl ether (COC) + COC(C)(O)c1ccc([N+](=O)[O-])cc1", "reaction_enthalpy_kcal_per_mol": 5.4, "delta_g_kcal_per_mol": 3.7}
{"reaction": "COCC(O)(OC)c1ccc([N+](=O)[O-])cc1 + 3 hydrogen ([H][H]) → COCC(O)(OC)c1ccc(N)cc1 + 2 water (O)", "reaction_enthalpy_kcal_per_mol": -109.8, "delta_g_kcal_per_mol": -106.6}
{"reaction": "COCC(O)(OC)c1ccc([N+](=O)[O-])cc1 + chlorine (ClCl) → COC(Cl)C(O)(OC)c1ccc([N+](=O)[O-])cc1 + hydrogen chloride (Cl)", "reaction_enthalpy_kcal_per_mol": -31.8, "delta_g_kcal_per_mol": -30.8}
{"reaction": "COC(=O)c1cccc(NC(=O)CCN)c1 + chlorine (ClCl) → COC(=O)c1cccc(NC(=O)C(Cl)CN)c1 + hydrogen chloride (Cl)", "reaction_enthalpy_kcal_per_mol": -27.5, "delta_g_kcal_per_mol": -26.9}
{"reaction": "COC(=O)c1cccc(NC(=O)CCN)c1 + methane (C) → methyl formate (COC=O) + Cc1cccc(NC(=O)CCN)c1", "reaction_enthalpy_kcal_per_mol": 10.4, "delta_g_kcal_per_mol": 7.4}
{"reaction": "COC(=O)c1cccc(NC(=O)CCN)c1 + nitric acid (O[N+](=O)[O-]) → COC(=O)c1cc(NC(=O)CCN)ccc1[N+](=O)[O-] + water (O)", "reaction_enthalpy_kcal_per_mol": -24.8, "delta_g_kcal_per_mol": -23.2}
{"reaction": "COC(=O)c1cccc(NC(=O)CCN)c1 + methane (C) → ethylamine (CCN) + COC(=O)c1cccc(NC(C)=O)c1", "reaction_enthalpy_kcal_per_mol": 6.3, "delta_g_kcal_per_mol": 2.8}
{"reaction": "COC(=O)c1cccc(NC(=O)CCN)c1 + water (O) → COC(=O)c1cccc(N)c1 + NCCC(=O)O", "reaction_enthalpy_kcal_per_mol": 3.9, "delta_g_kcal_per_mol": 1.6}
{"reaction": "COC(=O)c1cccc(NC(=O)CCN)c1 + water (O) → methanol (CO) + NCCC(=O)Nc1cccc(C(=O)O)c1", "reaction_enthalpy_kcal_per_mol": 4.9, "delta_g_kcal_per_mol": 3.6}
{"reaction": "COC(=O)c1cccc(NC(=O)CCN)c1 + nitric acid (O[N+](=O)[O-]) → COC(=O)c1ccc([N+](=O)[O-])c(NC(=O)CCN)c1 + water (O)", "reaction_enthalpy_kcal_per_mol": -26.0, "delta_g_kcal_per_mol": -24.6}
{"reaction": "COC(=O)c1cccc(NC(=O)CCN)c1 + chlorine (ClCl) → COC(=O)c1cccc(NC(=O)CCN)c1Cl + hydrogen chloride (Cl)", "reaction_enthalpy_kcal_per_mol": -23.5, "delta_g_kcal_per_mol": -22.8}
{"reaction": "CC(=O)NCS(=O)(=O)NCS + chlorine (ClCl) → CC(=O)NC(Cl)S(=O)(=O)NCS + hydrogen chloride (Cl)", "reaction_enthalpy_kcal_per_mol": -25.0, "delta_g_kcal_per_mol": -24.1}
{"reaction": "CC(=O)NCS(=O)(=O)NCS + water (O) → acetic acid (CC(=O)O) + NCS(=O)(=O)NCS", "reaction_enthalpy_kcal_per_mol": 4.6, "delta_g_kcal_per_mol": 3.1}
{"reaction": "CC(=O)NCS(=O)(=O)NCS + chlorine (ClCl) → O=C(CCl)NCS(=O)(=O)NCS + hydrogen chloride (Cl)", "reaction_enthalpy_kcal_per_mol": -26.2, "delta_g_kcal_per_mol": -24.8}
{"reaction": "CC(=O)NCS(=O)(=O)NCS + methane (C) → ethane (CC) + O=CNCS(=O)(=O)NCS", "reaction_enthalpy_kcal_per_mol": 9.5, "delta_g_kcal_per_mol": 9.2}
{"reaction": "Nc1ccc(C2CN2)cc1 + chlorine (ClCl) → Nc1ccc(C2CN2)cc1Cl + hydrogen chloride (Cl)", "reaction_enthalpy_kcal_per_mol": -30.8, "delta_g_kcal_per_mol": -30.1}
{"reaction": "Nc1ccc(C2CN2)cc1 + nitric acid (O[N+](=O)[O-]) → Nc1ccc(C2CN2)c([N+](=O)[O-])c1 + water (O)", "reaction_enthalpy_kcal_per_mol": -29.0, "delta_g_kcal_per_mol": -27.4}
{"reaction": "Nc1ccc(C2CN2)cc1 + chlorine (ClCl) → Nc1ccc(C2CN2)c(Cl)c1 + hydrogen chloride (Cl)", "reaction_enthalpy_kcal_per_mol": -29.9, "delta_g_kcal_per_mol": -29.3}
{"reaction": "Nc1ccc(C2CN2)cc1 + chlorine (ClCl) → Nc1ccc(C2NC2Cl)cc1 + hydrogen chloride (Cl)", "reaction_enthalpy_kcal_per_mol": -30.7, "delta_g_kcal_per_mol": -30.2}
{"reaction": "Nc1ccc(C2CN2)cc1 + chlorine (ClCl) → Nc1ccc(C2(Cl)CN2)cc1 + hydrogen chloride (Cl)", "reaction_enthalpy_kcal_per_mol": -30.3, "delta_g_kcal_per_mol": -29.5}
{"reaction": "Nc1ccc(C2CN2)cc1 + nitric acid (O[N+](=O)[O-]) → Nc1ccc(C2CN2)cc1[N+](=O)[O-] + water (O)", "reaction_enthalpy_kcal_per_mol": -33.0, "delta_g_kcal_per_mol": -31.3}